## Deprotonation enthalpies, calculated (isolated molecules, 298.15 K, ±0.5 kcal/mol)

### CC(=O)N1CCN(F)CC1

ion formed: atom, deprotonation enthalpy (kcal/mol)
- [CH2-]C(=O)N1CCN(F)CC1: C, 368.3

### OCc1cnnnc1

- [O-]Cc1cnnnc1: O, 352.7